Geometry, computed (gas phase, Å, at the energy minimum):

12
C5H5NO
O 2.276 0.651 1.065
H 1.245 2.374 1.052
C -1.268 -0.743 -1.750
C 0.022 -0.803 0.299
H -0.429 -2.506 -0.863
C -0.067 0.666 0.536
H -0.755 0.880 1.362
C 1.259 1.280 0.911
H 0.581 -1.384 1.019
C -0.526 -1.438 -0.743
N -1.869 -0.172 -2.559
H -0.468 1.195 -0.330

Structure: N#C/C=C\CC=O